Geometry and vibrations (computed, gas phase, Å, at the energy minimum)

CC(=O)CCN(C=O)CNC(C)=O, C8H14N2O3:

Frequencies (harmonic, cm-1): 18, 34, 46, 54, 70, 82, 113, 141, 165, 184, 239, 295, 314, 358, 371, 423, 460, 484, 501, 573, 602, 630, 663, 714, 763, 802, 863, 901, 952, 1007, 1008, 1038, 1043, 1059, 1076, 1095, 1127, 1190, 1214, 1252, 1281, 1298, 1342, 1391, 1402, 1405, 1414, 1423, 1433, 1452, 1455, 1472, 1474, 1481, 1486, 1491, 1497, 1556, 1733, 1748, 1764, 3031, 3037, 3044, 3057, 3065, 3087, 3094, 3115, 3124, 3138, 3149, 3154, 3165, 3618
Zero-point energy: 6.125 eV
Entropy at 298.15 K (vibrations below 60 cm^-1 counted as 60): 515.9 J/(mol K)
Rotational constants (GHz): 0.858, 0.683, 0.478

27
CC(=O)CCN(C=O)CNC(C)=O
C -2.462 0.737 -1.724
C -1.164 1.169 -1.099
O -1.127 1.673 0.007
C 0.078 0.949 -1.926
C 1.387 1.110 -1.170
N 1.683 0.001 -0.274
C 2.054 -1.186 -0.825
O 2.108 -1.380 -2.026
C 1.665 0.168 1.165
N 0.378 -0.027 1.782
C -0.046 -1.287 2.085
C -1.466 -1.391 2.579
O 0.685 -2.259 1.997
H -2.480 -0.353 -1.772
H -2.535 1.102 -2.748
H -3.301 1.091 -1.134
H 0.038 1.675 -2.744
H 0.038 -0.033 -2.400
H 1.368 2.022 -0.578
H 2.195 1.177 -1.898
H 2.290 -1.953 -0.077
H 2.011 1.173 1.399
H 2.345 -0.557 1.603
H -0.313 0.691 1.639
H -1.445 -1.585 3.650
H -1.941 -2.239 2.095
H -2.042 -0.487 2.395

CC(=O)CCN(C=O)COc1ccccc1, C12H15NO3:

Frequencies (harmonic, cm-1): 22, 36, 41, 47, 63, 104, 107, 132, 163, 208, 241, 260, 285, 323, 385, 414, 423, 451, 472, 503, 515, 591, 606, 622, 702, 732, 764, 772, 799, 832, 862, 899, 907, 949, 978, 998, 1004, 1013, 1029, 1040, 1044, 1054, 1086, 1105, 1106, 1171, 1196, 1198, 1214, 1264, 1269, 1277, 1328, 1344, 1362, 1390, 1403, 1412, 1429, 1434, 1455, 1462, 1474, 1486, 1492, 1492, 1529, 1539, 1637, 1653, 1752, 1770, 2994, 3037, 3039, 3046, 3075, 3093, 3115, 3116, 3136, 3165, 3185, 3192, 3205, 3212, 3218
Zero-point energy: 6.940 eV
Entropy at 298.15 K (vibrations below 60 cm^-1 counted as 60): 536.3 J/(mol K)
Rotational constants (GHz): 1.009, 0.243, 0.213

31
CC(=O)CCN(C=O)COc1ccccc1
C 3.343 2.509 -2.306
C 2.423 1.468 -1.726
O 2.377 1.248 -0.533
C 1.567 0.709 -2.712
C 0.530 -0.185 -2.055
N -0.475 0.581 -1.329
C -1.439 1.228 -2.036
O -1.462 1.304 -3.248
C -0.607 0.412 0.076
O -1.220 -0.850 0.313
C -1.343 -1.243 1.613
C -1.895 -2.510 1.809
C -2.068 -2.997 3.094
C -1.696 -2.230 4.197
C -1.148 -0.973 3.994
C -0.967 -0.467 2.706
H 2.753 3.283 -2.796
H 3.980 2.062 -3.069
H 3.952 2.949 -1.522
H 2.236 0.104 -3.332
H 1.080 1.412 -3.390
H 1.000 -0.860 -1.345
H 0.029 -0.775 -2.821
H -2.196 1.699 -1.393
H -1.233 1.212 0.476
H 0.380 0.443 0.537
H -2.179 -3.090 0.943
H -2.497 -3.979 3.235
H -1.832 -2.610 5.199
H -0.854 -0.367 4.840
H -0.537 0.514 2.579

CC(=O)CCN(C=O)Cc1ccc(N)cc1, C12H16N2O2:

Frequencies (harmonic, cm-1): 34, 47, 54, 75, 93, 96, 152, 159, 205, 212, 238, 282, 317, 336, 344, 364, 404, 415, 423, 456, 477, 500, 568, 615, 638, 648, 656, 719, 766, 792, 821, 836, 847, 861, 898, 953, 958, 974, 989, 1001, 1024, 1034, 1038, 1089, 1096, 1145, 1195, 1201, 1203, 1217, 1235, 1276, 1303, 1317, 1348, 1360, 1382, 1384, 1403, 1411, 1431, 1459, 1465, 1469, 1473, 1480, 1483, 1492, 1559, 1632, 1657, 1674, 1735, 1772, 3020, 3028, 3036, 3039, 3043, 3096, 3103, 3107, 3116, 3158, 3162, 3173, 3179, 3196, 3565, 3667
Zero-point energy: 7.275 eV
Entropy at 298.15 K (vibrations below 60 cm^-1 counted as 60): 529.2 J/(mol K)
Rotational constants (GHz): 0.774, 0.407, 0.347

32
CC(=O)CCN(C=O)Cc1ccc(N)cc1
C 1.877 1.240 -1.216
C 0.537 1.897 -1.045
O 0.372 2.873 -0.346
C -0.620 1.281 -1.809
C -1.968 1.596 -1.178
N -2.114 1.069 0.163
C -2.252 1.897 1.228
O -2.361 1.527 2.382
C -2.108 -0.370 0.381
C -0.729 -0.958 0.561
C 0.116 -0.490 1.571
C 1.383 -1.026 1.744
C 1.843 -2.054 0.915
N 3.143 -2.547 1.050
C 1.003 -2.525 -0.094
C -0.266 -1.981 -0.260
H 2.081 1.056 -2.271
H 2.656 1.856 -0.779
H 1.852 0.269 -0.716
H -0.593 1.696 -2.821
H -0.462 0.208 -1.909
H -2.093 2.676 -1.119
H -2.766 1.198 -1.810
H -2.253 2.957 0.940
H -2.708 -0.550 1.272
H -2.602 -0.843 -0.470
H -0.230 0.299 2.227
H 2.026 -0.645 2.527
H 3.529 -2.441 1.973
H 3.265 -3.487 0.711
H 1.345 -3.315 -0.750
H -0.903 -2.363 -1.049

CC(=O)CN(C=O)CB(O)O, C5H10BNO4:

Frequencies (harmonic, cm-1): 52, 66, 95, 106, 150, 162, 187, 252, 296, 305, 357, 377, 404, 447, 488, 519, 602, 620, 702, 787, 824, 865, 891, 898, 943, 1017, 1027, 1034, 1075, 1149, 1202, 1210, 1230, 1280, 1328, 1377, 1399, 1406, 1412, 1457, 1459, 1467, 1473, 1482, 1486, 1726, 1772, 3018, 3028, 3044, 3051, 3076, 3106, 3118, 3171, 3543, 3855
Zero-point energy: 4.518 eV
Entropy at 298.15 K (vibrations below 60 cm^-1 counted as 60): 448.6 J/(mol K)
Rotational constants (GHz): 1.780, 0.744, 0.603

21
CC(=O)CN(C=O)CB(O)O
C -1.676 0.766 -2.472
C -0.582 0.481 -1.495
O 0.560 0.858 -1.658
C -0.948 -0.352 -0.268
N -0.321 0.164 0.926
C -0.679 1.419 1.265
O -1.438 2.097 0.592
C 0.583 -0.653 1.725
B 1.944 -1.065 1.012
O 2.371 -0.574 -0.168
O 2.705 -1.969 1.691
H -2.389 1.433 -1.986
H -2.203 -0.154 -2.727
H -1.273 1.230 -3.365
H -2.033 -0.367 -0.151
H -0.600 -1.371 -0.441
H -0.221 1.774 2.197
H 0.841 -0.076 2.617
H 0.060 -1.539 2.093
H 1.773 0.049 -0.618
H 3.527 -2.153 1.229